**Conformers, calculated (isolated molecules, atoms numbered as in the SMILES, hydrogens last, ±0.1 kcal/mol)**

**CC(C)(C)c1cccc2c1CCCC2**

conformer  shape              relative energy (kcal/mol)
1          C1-C2-C5-C6 9°     0.00
2          C1-C2-C5-C6 -119°  0.22

**NC(=O)[C@@H](NF)C(=O)O**

conformer  shape                                                                                                                                                     relative energy (kcal/mol)
1          H10-N1-C2-O3 5°; N1-C2-C4-N5 25°; C2-C4-N5-F6 67°; C2-C4-C7-O8 -160°; C4-C7-O9-H14 -7°; hydrogen bond O9-H···O3 1.68 Å                                    0.00
2          H10-N1-C2-O3 1°; N1-C2-C4-N5 6°; C2-C4-N5-F6 -95°; C2-C4-C7-O8 -146°; C4-C7-O9-H14 -8°; hydrogen bond N5-H···O8 2.14 Å; hydrogen bond O9-H···O3 1.74 Å    0.05
3          H10-N1-C2-O3 -3°; N1-C2-C4-N5 -165°; C2-C4-N5-F6 -134°; C2-C4-C7-O8 61°; C4-C7-O9-H14 1°; hydrogen bond N1-H···O8 2.05 Å; hydrogen bond N5-H···O3 2.05 Å  1.21
4          H10-N1-C2-O3 -177°; N1-C2-C4-N5 -150°; C2-C4-N5-F6 64°; C2-C4-C7-O8 31°; C4-C7-O9-H14 7°; hydrogen bond N1-H···O8 1.96 Å                                  2.22
5          H10-N1-C2-O3 175°; N1-C2-C4-N5 31°; C2-C4-N5-F6 -167°; C2-C4-C7-O8 -91°; C4-C7-O9-H14 -177°                                                               4.17

14
NC(=O)[C@@H](NF)C(=O)O conformer 1, 0.00 kcal/mol
N 0.0079 1.7812 -1.0500
C -0.2808 1.0866 0.0541
O -0.5391 1.6036 1.1360
C -0.3532 -0.4249 -0.1249
N 0.4395 -0.8629 -1.2552
F 1.7915 -0.6001 -0.8629
C -0.0679 -1.2718 1.1328
O 0.2429 -2.4237 0.9938
O -0.2482 -0.6949 2.3049
H 0.0938 2.7788 -0.9790
H 0.3090 1.2972 -1.8770
H -1.3908 -0.6463 -0.3979
H 0.4336 -1.8828 -1.2225
H -0.4381 0.2601 2.1476

14
NC(=O)[C@@H](NF)C(=O)O conformer 2, 0.05 kcal/mol
N 1.3666 -1.4649 0.1404
C 0.1251 -1.1057 -0.1870
O -0.6577 -1.8069 -0.8219
C -0.3198 0.2676 0.2936
N 0.7502 1.0214 0.9176
F 0.6250 0.7886 2.3191
C -0.9318 1.1141 -0.8362
O -0.7759 2.3054 -0.8571
O -1.6614 0.4542 -1.7153
H 1.7064 -2.3621 -0.1543
H 1.9674 -0.8038 0.6008
H -1.1311 0.0960 1.0083
H 0.5024 2.0060 0.8313
H -1.5654 -0.5099 -1.5393

14
NC(=O)[C@@H](NF)C(=O)O conformer 3, 1.21 kcal/mol
N -0.8031 -0.1184 -1.9196
C 0.2503 0.2711 -1.1911
O 1.1541 0.9840 -1.5871
C 0.3114 -0.3001 0.2398
N 1.2713 0.4815 0.9977
F 2.0897 -0.4453 1.6964
C -1.0485 -0.3190 0.9358
O -1.9781 -0.9469 0.4986
O -1.1214 0.4092 2.0395
H -0.8888 0.2341 -2.8552
H -1.5507 -0.6371 -1.4864
H 0.6483 -1.3353 0.1554
H 1.9127 0.8960 0.3206
H -0.2471 0.8262 2.1556

14
NC(=O)[C@@H](NF)C(=O)O conformer 4, 2.22 kcal/mol
N 0.9707 -1.7908 0.3655
C -0.0235 -1.2386 -0.3383
O -0.8916 -1.8511 -0.9324
C -0.0293 0.2964 -0.4686
N -1.3839 0.7968 -0.5914
F -2.0026 0.4554 0.6528
C 0.7385 1.1255 0.5588
O 1.7347 0.7388 1.1097
O 0.2629 2.3515 0.7482
H 1.6192 -1.2004 0.8619
H 0.9973 -2.7912 0.4416
H 0.4405 0.5149 -1.4342
H -1.8665 0.1581 -1.2249
H -0.5662 2.4349 0.2514

**NC(=O)OB(O)c1ccncc1F**

conformer  shape                                                                                                                    relative energy (kcal/mol)
1          H14-N1-C2-O3 2°; N1-C2-O4-B5 180°; C2-O4-B5-O6 0°; O4-B5-O6-H16 0°; O4-B5-C7-C8 -178°; hydrogen bond O6-H···O3 1.83 Å    0.00
2          H14-N1-C2-O3 -15°; N1-C2-O4-B5 160°; C2-O4-B5-O6 139°; O4-B5-O6-H16 178°; O4-B5-C7-C8 -11°                               6.32
3          H14-N1-C2-O3 172°; N1-C2-O4-B5 157°; C2-O4-B5-O6 160°; O4-B5-O6-H16 173°; O4-B5-C7-C8 143°                               7.18
4          H14-N1-C2-O3 -13°; N1-C2-O4-B5 -55°; C2-O4-B5-O6 173°; O4-B5-O6-H16 0°; O4-B5-C7-C8 146°                                 10.30
5          H14-N1-C2-O3 10°; N1-C2-O4-B5 17°; C2-O4-B5-O6 -2°; O4-B5-O6-H16 176°; O4-B5-C7-C8 142°; hydrogen bond N1-H···O6 1.97 Å  10.93

19
NC(=O)OB(O)c1ccncc1F conformer 1, 0.00 kcal/mol
N -2.2533 -1.3271 -2.7954
C -1.9599 -0.1812 -2.1589
O -2.4753 0.8930 -2.3953
O -1.0144 -0.3923 -1.2137
B -0.5261 0.6345 -0.4048
O -0.9469 1.9042 -0.4958
C 0.5591 0.2750 0.6644
C 1.0325 1.2797 1.5181
C 1.9826 0.9901 2.4853
N 2.4999 -0.2298 2.6654
C 2.0675 -1.1993 1.8631
C 1.1180 -0.9765 0.8762
F 0.7538 -2.0268 0.1244
H -2.9230 -1.3041 -3.5386
H -1.7648 -2.1698 -2.5643
H -1.6228 1.9742 -1.1915
H 0.6466 2.2838 1.4160
H 2.3477 1.7631 3.1474
H 2.4789 -2.1907 1.9981

19
NC(=O)OB(O)c1ccncc1F conformer 2, 6.32 kcal/mol
N -3.0918 1.2041 1.1986
C -2.1220 0.2565 1.1379
O -1.3937 -0.0565 2.0443
O -2.0714 -0.2945 -0.0984
B -0.9480 -0.9654 -0.5636
O -1.2166 -2.0844 -1.2579
C 0.4989 -0.3672 -0.4125
C 0.7372 0.9538 -0.0168
C 2.0327 1.4463 0.0431
N 3.1143 0.7195 -0.2548
C 2.9160 -0.5395 -0.6375
C 1.6449 -1.0801 -0.7272
F 1.5423 -2.3632 -1.1482
H -3.3572 1.5103 2.1151
H -3.7719 1.2416 0.4637
H -0.4250 -2.5112 -1.5933
H -0.0859 1.6031 0.2459
H 2.2166 2.4674 0.3470
H 3.7804 -1.1408 -0.8853

19
NC(=O)OB(O)c1ccncc1F conformer 3, 7.18 kcal/mol
N 2.1134 -2.8029 0.5158
C 1.7752 -1.5489 0.1500
O 2.0968 -0.5375 0.7154
O 1.0582 -1.5773 -1.0121
B 0.2120 -0.5578 -1.3792
O -0.0701 -0.5264 -2.7019
C -0.4429 0.4661 -0.3839
C -0.6175 1.8100 -0.7272
C -1.2200 2.6880 0.1644
N -1.6748 2.3198 1.3642
C -1.5258 1.0410 1.7084
C -0.9230 0.1212 0.8684
F -0.8212 -1.1516 1.2885
H 1.6970 -3.5876 0.0553
H 2.5776 -2.9214 1.3945
H -0.7388 0.1213 -2.9272
H -0.2611 2.1824 -1.6792
H -1.3440 3.7314 -0.0921
H -1.8909 0.7303 2.6780

19
NC(=O)OB(O)c1ccncc1F conformer 4, 10.30 kcal/mol
N 1.0723 -0.6100 -2.2636
C 0.4169 -1.7447 -1.9093
O 0.8409 -2.8561 -2.0200
O -0.8753 -1.5145 -1.4975
B -1.3431 -0.6876 -0.5147
O -2.6846 -0.5379 -0.4114
C -0.4701 0.1538 0.4845
C -0.9163 1.4099 0.9133
C -0.1506 2.1585 1.7962
N 1.0186 1.7427 2.2927
C 1.4523 0.5425 1.9134
C 0.7388 -0.2501 1.0280
F 1.2415 -1.4526 0.7121
H 2.0521 -0.7033 -2.4539
H 0.7215 0.2910 -2.0032
H -3.1559 -1.0545 -1.0697
H -1.8624 1.7929 0.5582
H -0.4870 3.1316 2.1266
H 2.3906 0.1883 2.3185

**CC(C)[C@@]1(Cl)[C@@H](F)CC[C@H]1Oc1ncc[nH]1**

conformer  shape                                                         relative energy (kcal/mol)
1          C1-C2-C4-Cl5 65°; C9-C10-O11-C12 -80°; C10-O11-C12-N13 -6°    0.00
2          C1-C2-C4-Cl5 -162°; C9-C10-O11-C12 -81°; C10-O11-C12-N13 -3°  4.61

**CC(C)[C@@]1(Cl)[C@@H](Oc2ncc[nH]2)CC[C@@H]1F**

conformer  shape                                                  relative energy (kcal/mol)
1          C1-C2-C4-Cl5 60°; C4-C6-O7-C8 -165°; C6-O7-C8-N9 1°    0.00
2          C1-C2-C4-Cl5 -75°; C4-C6-O7-C8 -166°; C6-O7-C8-N9 3°   1.81
3          C1-C2-C4-Cl5 -58°; C4-C6-O7-C8 73°; C6-O7-C8-N9 -8°    2.65
4          C1-C2-C4-Cl5 -45°; C4-C6-O7-C8 -165°; C6-O7-C8-N9 -5°  3.99

**CC(C)[C@@]1(Cl)[C@H](F)CC[C@@H]1Oc1ncc[nH]1**

conformer  shape                                                         relative energy (kcal/mol)
1          C1-C2-C4-Cl5 168°; C9-C10-O11-C12 81°; C10-O11-C12-N13 5°     0.00
2          C1-C2-C4-Cl5 -177°; C9-C10-O11-C12 140°; C10-O11-C12-N13 -9°  0.31
3          C1-C2-C4-Cl5 176°; C9-C10-O11-C12 126°; C10-O11-C12-N13 -3°   0.34
4          C1-C2-C4-Cl5 65°; C9-C10-O11-C12 79°; C10-O11-C12-N13 3°      0.45